Computed bond dissociation enthalpies of C=CC(=C)C=C (gas phase, 298.15 K, from a machine-learned potential, ±1.8 kJ/mol):

bond	radicals formed	bond dissociation enthalpy (kJ/mol)
C-H	C=[C]C(=C)C=C + hydrogen atom, [H]	422
C-C	vinyl radical, [CH]=C + C=[C]C=C	431
C-H	[CH]=CC(=C)C=C + hydrogen atom, [H]	467
C-H	[CH]=C(C=C)C=C + hydrogen atom, [H]	471